# Computed enthalpies of isomers of C7H11BrO4 (gas phase, 298.15 K, from a machine-learned potential, ±2 kJ/mol)

isomer,relative enthalpy (kJ/mol)
CO[C@@]1(C(=O)O)CCO[C@H](Br)C1,60
COC(=O)CC[C@@H](Br)C(=O)OC,0